## Calculated tautomeric equilibria (isolated molecules, 298.15 K, ±2 kJ/mol)

tautomer A	tautomer B	ΔH (A to B) (kJ/mol)	ΔG (A to B) (kJ/mol)
CC(=O)NCC=NCO	C=C(O)NCC=NCO	114	117
CC(=O)NCC=NCO	CC(O)=NCC=NCO	57	62
CC(=O)NCC=NCS	C=C(O)NCC=NCS	105	109
CC(=O)NCC=NCS	CC(O)=NCC=NCS	62	66
CC(=O)NCC=NCS(C)(=O)=O	CC(O)=NCC=NCS(C)(=O)=O	54	58
CC(=O)NCC=NCS(C)(=O)=O	C=C(O)NCC=NCS(C)(=O)=O	103	106
CC(=O)NCC=NCc1ccccc1	C=C(O)NCC=NCc1ccccc1	109	116
CC(=O)NCC=NCc1ccccc1	CC(O)=NCC=NCc1ccccc1	52	59
CC(=O)NCN=CCC#N	C=C(O)NCN=CCC#N	100	103
CC(=O)NCN=CCC#N	CC(O)=NCN=CCC#N	50	53
CC(=O)NCN=CCC(C)C	CC(O)=NCN=CCC(C)C	46	50
CC(=O)NCN=CCC(C)C	C=C(O)NCN=CCC(C)C	112	116